**Electron affinities of radicals, computed (isolated molecules, 298.15 K, machine-learned potential, ±2 kJ/mol)**

radical: anion | electron affinity (kJ/mol)
- CSC(N[O])c1cn[nH]c1: CSC(N[O-])c1cn[nH]c1 | 104
- CC(C)C[N]c1cccc(-c2ccccc2)c1: CC(C)C[N-]c1cccc(-c2ccccc2)c1 | 178
- CCc1cc([NH])no1: CCc1cc([NH-])no1 | 179
- CSC(NO)C1=C[N]N=C1: CSC(NO)c1cn[n-]c1 | 315